## Conformers, calculated (isolated molecules, atoms numbered as in the SMILES, hydrogens last, ±0.1 kcal/mol)

### CC(=O)C[C@@H](O)[C@H](O)c1ccc(F)cc1

conformer,shape,energy above the lowest (kcal/mol)
1,C1-C2-C4-C5 172°; C2-C4-C5-O6 61°; C4-C5-O6-H22 -64°; C4-C5-C7-O8 -176°; C5-C7-O8-H24 42°; hydrogen bond O6-H···O3 2.05 Å; hydrogen bond O8-H···O6 2.12 Å,0.00
2,C1-C2-C4-C5 102°; C2-C4-C5-O6 -56°; C4-C5-O6-H22 169°; C4-C5-C7-O8 -175°; C5-C7-O8-H24 173°; hydrogen bond O6-H···O8 2.13 Å,1.28
3,C1-C2-C4-C5 167°; C2-C4-C5-O6 59°; C4-C5-O6-H22 -55°; C4-C5-C7-O8 -65°; C5-C7-O8-H24 -55°; hydrogen bond O6-H···O3 1.96 Å,2.26
4,C1-C2-C4-C5 130°; C2-C4-C5-O6 -53°; C4-C5-O6-H22 104°; C4-C5-C7-O8 -84°; C5-C7-O8-H24 64°; hydrogen bond O6-H···O8 2.07 Å; hydrogen bond O8-H···O3 1.81 Å,2.89
5,C1-C2-C4-C5 42°; C2-C4-C5-O6 56°; C4-C5-O6-H22 169°; C4-C5-C7-O8 -175°; C5-C7-O8-H24 177°; hydrogen bond O6-H···O8 2.17 Å,3.32

### CC(=O)C[C@@H](O)[C@@H](O)c1ccncc1

conformer,shape,energy above the lowest (kcal/mol)
1,C1-C2-C4-C5 169°; C2-C4-C5-O6 59°; C4-C5-O6-H21 -57°; C4-C5-C7-O8 -63°; C5-C7-O8-H23 -49°; hydrogen bond O6-H···O3 1.99 Å; hydrogen bond O8-H···O6 2.20 Å,0.00
2,C1-C2-C4-C5 155°; C2-C4-C5-O6 -61°; C4-C5-O6-H21 104°; C4-C5-C7-O8 -83°; C5-C7-O8-H23 55°; hydrogen bond O6-H···O8 2.10 Å; hydrogen bond O8-H···O3 1.76 Å,1.89
3,C1-C2-C4-C5 171°; C2-C4-C5-O6 63°; C4-C5-O6-H21 -65°; C4-C5-C7-O8 -176°; C5-C7-O8-H23 37°; hydrogen bond O6-H···O3 2.07 Å; hydrogen bond O8-H···O6 2.09 Å,2.37
4,C1-C2-C4-C5 99°; C2-C4-C5-O6 -71°; C4-C5-O6-H21 -174°; C4-C5-C7-O8 49°; C5-C7-O8-H23 -78°; hydrogen bond O8-H···O3 2.05 Å,2.61
5,C1-C2-C4-C5 171°; C2-C4-C5-O6 63°; C4-C5-O6-H21 -63°; C4-C5-C7-O8 55°; C5-C7-O8-H23 174°; hydrogen bond O6-H···O3 2.07 Å,2.82

### CC(=O)CC[C@@H](O)[C@@H](C)O

conformer,shape,energy above the lowest (kcal/mol)
1,C1-C2-C4-C5 -178°; C2-C4-C5-C6 -83°; C4-C5-C6-O7 49°; C5-C6-O7-H19 35°; C5-C6-C8-C9 65°; hydrogen bond O7-H···O3 1.99 Å; hydrogen bond O10-H···O7 2.15 Å,0.00
2,C1-C2-C4-C5 -172°; C2-C4-C5-C6 -69°; C4-C5-C6-O7 91°; C5-C6-O7-H19 -44°; C5-C6-C8-C9 71°; hydrogen bond O7-H···O3 1.85 Å; hydrogen bond O10-H···O7 2.05 Å,0.74
3,C1-C2-C4-C5 179°; C2-C4-C5-C6 82°; C4-C5-C6-O7 -50°; C5-C6-O7-H19 -34°; C5-C6-C8-C9 66°; hydrogen bond O7-H···O3 2.01 Å; hydrogen bond O10-H···O7 2.10 Å,1.22
4,C1-C2-C4-C5 -169°; C2-C4-C5-C6 70°; C4-C5-C6-O7 57°; C5-C6-O7-H19 77°; C5-C6-C8-C9 171°; hydrogen bond O7-H···O10 2.20 Å,1.69
5,C1-C2-C4-C5 170°; C2-C4-C5-C6 -89°; C4-C5-C6-O7 -55°; C5-C6-O7-H19 170°; C5-C6-C8-C9 67°; hydrogen bond O7-H···O10 2.09 Å,1.98

### CC(=O)CC[C@@H](O)[C@H](O)C1CCC1

conformer,shape,energy above the lowest (kcal/mol)
1,C1-C2-C4-C5 -178°; C2-C4-C5-C6 -83°; C4-C5-C6-O7 47°; C5-C6-O7-H22 37°; C5-C6-C8-O9 -176°; hydrogen bond O7-H···O3 2.01 Å; hydrogen bond O9-H···O7 2.13 Å,0.00
2,C1-C2-C4-C5 170°; C2-C4-C5-C6 67°; C4-C5-C6-O7 -84°; C5-C6-O7-H22 40°; C5-C6-C8-O9 -177°; hydrogen bond O7-H···O3 1.83 Å; hydrogen bond O9-H···O7 2.10 Å,0.57
3,C1-C2-C4-C5 -86°; C2-C4-C5-C6 -92°; C4-C5-C6-O7 -63°; C5-C6-O7-H22 101°; C5-C6-C8-O9 -85°; hydrogen bond O7-H···O9 2.01 Å; hydrogen bond O9-H···O3 1.83 Å,1.38
4,C1-C2-C4-C5 -172°; C2-C4-C5-C6 -66°; C4-C5-C6-O7 94°; C5-C6-O7-H22 -49°; C5-C6-C8-O9 -169°; hydrogen bond O7-H···O3 1.86 Å; hydrogen bond O9-H···O7 2.03 Å,1.39
5,C1-C2-C4-C5 -168°; C2-C4-C5-C6 71°; C4-C5-C6-O7 58°; C5-C6-O7-H22 163°; C5-C6-C8-O9 -170°; hydrogen bond O7-H···O9 2.13 Å,1.63